**Conformers of C#CC/C(CO)=N/C, computed (isolated molecules, atoms numbered as in the SMILES, hydrogens last, machine-learned potential, ±0.4 kJ/mol)**

conformer  shape                                                   relative energy (kJ/mol)
1          C2-C3-C4-C5 59°; C3-C4-C5-O6 12°; C4-C5-O6-H14 -66°     0.0
2          C2-C3-C4-C5 51°; C3-C4-C5-O6 -100°; C4-C5-O6-H14 62°    6.1
3          C2-C3-C4-C5 -61°; C3-C4-C5-O6 -100°; C4-C5-O6-H14 -60°  10.6
4          C2-C3-C4-C5 68°; C3-C4-C5-O6 71°; C4-C5-O6-H14 65°      10.7
5          C2-C3-C4-C5 -57°; C3-C4-C5-O6 -122°; C4-C5-O6-H14 63°   11.7